# Enthalpies of isomers, computed (isolated molecules, 298.15 K)

## C17H21N3O3 (±1 kcal/mol)

isomer: relative enthalpy (kcal/mol)
COC(=O)[C@H]1CC[C@H](CNc2cnc3ncccc3c2)[C@@H](O)C1: 0.0
CC(=O)CCOc1cc(CO)c(C)c(NCc2cccnc2)n1: 12.4

## C8H7NO2S (±0.5 kcal/mol)

N#CCc1ccc(CC(=O)O)s1: 0.0
CC(=O)Oc1ccc(CC#N)s1: 13.2
CS(=O)(=O)c1ccc(C#N)cc1: 15.8
CS(=O)(=O)c1cccc(C#N)c1: 15.9

## C8H10NO2P (±0.5 kcal/mol)

O=[N+]([O-])[P@H]CCc1ccccc1: 0.0
CC[P@H]c1ccc([N+](=O)[O-])cc1: 3.9

## C9H9F (±0.2 kcal/mol)

C/C=C/c1cccc(F)c1: 0.0
C/C=C\c1cccc(F)c1: 2.1

## C16H15Cl (±0.3 kcal/mol)

Clc1cccc(/C=C/CCc2ccccc2)c1: 0.0
Clc1cccc(/C=C\CCc2ccccc2)c1: 0.3

## C15H30BNO5S (±0.3 kcal/mol)

CC[C@H]1C[C@H](N[C@]2(CCO)C[C@H](CCO)CS2)[C@H](B(O)O)CO1: 0.0
CC[C@H]1C[C@H](N[C@]2(CCO)C[C@H](CCO)CS2)[C@@H](B(O)O)CO1: 1.1
CC[C@H]1C[C@H](N[C@@]2(CCO)C[C@@H](CCO)CS2)[C@H](B(O)O)CO1: 10.9

## C7H9N3O2 (±0.5 kcal/mol)

COc1ncncc1NC(C)=O: 0.0
CC(=O)Nc1cnc(CO)cn1: 0.3
CC(=O)Oc1ccnc(CN)n1: 0.7
COC(=O)c1ccnc(CN)n1: 7.6
NN[C@H](C(=O)O)c1ccncc1: 20.6
NNC(=O)NOc1ccccc1: 50.9

## C4H9NO6S2 (±0.6 kcal/mol)

CS(=O)(=O)CS(=O)(=O)NCC(=O)O: 0.0
CS(=O)(=O)N[C@H](C(=O)O)S(C)(=O)=O: 0.0
CS(=O)(=O)CNS(=O)(=O)CC(=O)O: 0.6